# Bond lengths and angles, calculated (isolated molecules, atoms numbered as in the SMILES, hydrogens last)

## CO[C@]1(Oc2ccc(F)cc2C(C)(C)C)CCCNC1

bond	length (Å)
C1-O2	1.419
O2-C3	1.410
C3-O4	1.423
O4-C5	1.379
C5:C6	1.393
C6:C7	1.390
C7:C8	1.376
C8-F9	1.347
C8:C10	1.382
C10:C11	1.396
C11-C12	1.530
C12-C13	1.534
C12-C14	1.534
C12-C15	1.529
C3-C16	1.521
C16-C17	1.527
C17-C18	1.525
C18-N19	1.462
N19-C20	1.452
C20-C3	1.530
C11:C5	1.409
C1-H21	1.086
C1-H22	1.092
C1-H23	1.090
C6-H24	1.078
C7-H25	1.080
C10-H26	1.078
C13-H27	1.091
C13-H28	1.091
C13-H29	1.086
C14-H30	1.091
C14-H31	1.086
C14-H32	1.091
C15-H33	1.090
C15-H34	1.090
C15-H35	1.090
C16-H36	1.088
C16-H37	1.093
C17-H38	1.091
C17-H39	1.091
C18-H40	1.094
C18-H41	1.089
N19-H42	1.014
C20-H43	1.091
C20-H44	1.089

angle	value (degrees)
C1-O2-C3	115.5
O2-C3-O4	112.0
O2-C3-C16	106.2
O2-C3-C20	111.5
O4-C3-C16	113.2
O4-C3-C20	104.0
C16-C3-C20	110.0
C3-O4-C5	120.9
O4-C5-C6	121.2
O4-C5-C11	117.5
C6-C5-C11	121.2
C5-C6-C7	120.9
C6-C7-C8	117.8
C7-C8-F9	119.4

## CC[C@H]1CC[C@H](N(C)C)C[C@H]1CCO

bond	length (Å)
C1-C2	1.523
C2-C3	1.527
C3-C4	1.526
C4-C5	1.525
C5-C6	1.527
C6-N7	1.469
N7-C8	1.456
N7-C9	1.455
C6-C10	1.528
C10-C11	1.533
C11-C12	1.532
C12-C13	1.513
C13-O14	1.423
C11-C3	1.536
C1-H15	1.090
C1-H16	1.091
C1-H17	1.089
C2-H18	1.093
C2-H19	1.093
C3-H20	1.098
C4-H21	1.094
C4-H22	1.092
C5-H23	1.094
C5-H24	1.089
C6-H25	1.107
C8-H26	1.088
C8-H27	1.102
C8-H28	1.086
C9-H29	1.103
C9-H30	1.088
C9-H31	1.086
C10-H32	1.088
C10-H33	1.094
C11-H34	1.095
C12-H35	1.091
C12-H36	1.091
C13-H37	1.096
C13-H38	1.094
O14-H39	0.958

angle	value (degrees)
C1-C2-C3	114.2
C2-C3-C4	110.7
C2-C3-C11	114.3
C4-C3-C11	110.4
C3-C4-C5	113.1
C4-C5-C6	112.2
C5-C6-N7	111.4
C5-C6-C10	108.4
N7-C6-C10	110.7
C6-N7-C8	111.8
C6-N7-C9	111.4
C8-N7-C9	108.1
C6-C10-C11	113.4
C10-C11-C12	113.3